# Calculated length of the C=O bond by substituent (isolated molecules)

{"substituent": "nitro", "molecule": "CSCC(=O)c1cccc([N+](=O)[O-])c1", "length_of_the_c_o_bond_angstrom": 1.215}
{"substituent": "cyano", "molecule": "CSCC(=O)c1cccc(C#N)c1", "length_of_the_c_o_bond_angstrom": 1.215}
{"substituent": "bromo", "molecule": "CSCC(=O)c1cccc(Br)c1", "length_of_the_c_o_bond_angstrom": 1.216}
{"substituent": "methylsulfonyl", "molecule": "CSCC(=O)c1cccc(S(C)(=O)=O)c1", "length_of_the_c_o_bond_angstrom": 1.216}
{"substituent": "fluoro", "molecule": "CSCC(=O)c1cccc(F)c1", "length_of_the_c_o_bond_angstrom": 1.216}
{"substituent": "trifluoromethyl", "molecule": "CSCC(=O)c1cccc(C(F)(F)F)c1", "length_of_the_c_o_bond_angstrom": 1.216}
{"substituent": "carbamoyl", "molecule": "CSCC(=O)c1cccc(C(N)=O)c1", "length_of_the_c_o_bond_angstrom": 1.216}
{"substituent": "chloro", "molecule": "CSCC(=O)c1cccc(Cl)c1", "length_of_the_c_o_bond_angstrom": 1.216}
{"substituent": "carboxy", "molecule": "CSCC(=O)c1cccc(C(=O)O)c1", "length_of_the_c_o_bond_angstrom": 1.216}
{"substituent": "formyl", "molecule": "CSCC(=O)c1cccc(C=O)c1", "length_of_the_c_o_bond_angstrom": 1.216}
{"substituent": "acetoxy", "molecule": "CSCC(=O)c1cccc(OC(C)=O)c1", "length_of_the_c_o_bond_angstrom": 1.216}
{"substituent": "ethynyl", "molecule": "C#Cc1cccc(C(=O)CSC)c1", "length_of_the_c_o_bond_angstrom": 1.216}
{"substituent": "methoxycarbonyl", "molecule": "COC(=O)c1cccc(C(=O)CSC)c1", "length_of_the_c_o_bond_angstrom": 1.216}
{"substituent": "mercapto", "molecule": "CSCC(=O)c1cccc(S)c1", "length_of_the_c_o_bond_angstrom": 1.216}
{"substituent": "acetyl", "molecule": "CSCC(=O)c1cccc(C(C)=O)c1", "length_of_the_c_o_bond_angstrom": 1.217}
{"substituent": "vinyl", "molecule": "C=Cc1cccc(C(=O)CSC)c1", "length_of_the_c_o_bond_angstrom": 1.217}
{"substituent": "phenyl", "molecule": "CSCC(=O)c1cccc(-c2ccccc2)c1", "length_of_the_c_o_bond_angstrom": 1.217}
{"substituent": "hydroxymethyl", "molecule": "CSCC(=O)c1cccc(CO)c1", "length_of_the_c_o_bond_angstrom": 1.217}
{"substituent": "isopropyl", "molecule": "CSCC(=O)c1cccc(C(C)C)c1", "length_of_the_c_o_bond_angstrom": 1.217}
{"substituent": "methyl", "molecule": "CSCC(=O)c1cccc(C)c1", "length_of_the_c_o_bond_angstrom": 1.217}
{"substituent": "H", "molecule": "CSCC(=O)c1ccccc1", "length_of_the_c_o_bond_angstrom": 1.217}
{"substituent": "ethyl", "molecule": "CCc1cccc(C(=O)CSC)c1", "length_of_the_c_o_bond_angstrom": 1.217}
{"substituent": "tert-butyl", "molecule": "CSCC(=O)c1cccc(C(C)(C)C)c1", "length_of_the_c_o_bond_angstrom": 1.217}
{"substituent": "methylthio", "molecule": "CSCC(=O)c1cccc(SC)c1", "length_of_the_c_o_bond_angstrom": 1.217}
{"substituent": "benzyl", "molecule": "CSCC(=O)c1cccc(Cc2ccccc2)c1", "length_of_the_c_o_bond_angstrom": 1.217}
{"substituent": "cyclopropyl", "molecule": "CSCC(=O)c1cccc(C2CC2)c1", "length_of_the_c_o_bond_angstrom": 1.217}
{"substituent": "hydroxy", "molecule": "CSCC(=O)c1cccc(O)c1", "length_of_the_c_o_bond_angstrom": 1.217}
{"substituent": "aminomethyl", "molecule": "CSCC(=O)c1cccc(CN)c1", "length_of_the_c_o_bond_angstrom": 1.217}
{"substituent": "amino", "molecule": "CSCC(=O)c1cccc(N)c1", "length_of_the_c_o_bond_angstrom": 1.217}
{"substituent": "acetamido", "molecule": "CSCC(=O)c1cccc(NC(C)=O)c1", "length_of_the_c_o_bond_angstrom": 1.217}
{"substituent": "methoxy", "molecule": "COc1cccc(C(=O)CSC)c1", "length_of_the_c_o_bond_angstrom": 1.217}
{"substituent": "dimethylamino", "molecule": "CSCC(=O)c1cccc(N(C)C)c1", "length_of_the_c_o_bond_angstrom": 1.218}